Distorted molecules, calculated forces (kJ/mol/nm, ±9) and positions (nm). Atoms in the order of the SMILES, hydrogens last

# COC[C@@H](O)[C@H](O)C=O

Energy above the relaxed shape: 33.8 kJ/mol

{"atoms": ["C", "O", "C", "C", "O", "C", "O", "C", "O", "H", "H", "H", "H", "H", "H", "H", "H", "H", "H"],
 "forces": [[350.0, 426.0, 1114.0], [306.0, -1269.0, -306.0], [1034.0, 2426.0, -379.0], [1923.0, 900.0, 636.0], [-956.0, 214.0, -497.0], [-167.0, 1138.0, -1159.0], [-264.0, -2641.0, -603.0], [-1134.0, 113.0, -294.0], [-29.0, 5.0, -245.0], [257.0, -253.0, -62.0], [-227.0, -308.0, -125.0], [-473.0, 319.0, -544.0], [-34.0, -80.0, 71.0], [-1682.0, -1172.0, 225.0], [-11.0, -831.0, -264.0], [-105.0, 156.0, -3.0], [-523.0, -160.0, 605.0], [1112.0, 1425.0, 1478.0], [624.0, -406.0, 351.0]],
 "positions": [[-0.1585, 0.0676, 0.18], [-0.1028, 0.0527, 0.0528], [-0.0703, -0.0885, 0.0278], [-0.0087, -0.0884, -0.1094], [-0.0811, -0.0199, -0.2047], [0.134, -0.0239, -0.1038], [0.2193, -0.0995, -0.0305], [0.1406, 0.1197, -0.0512], [0.2153, 0.149, 0.0394], [-0.1842, 0.1732, 0.1946], [-0.2501, 0.0111, 0.1931], [-0.0866, 0.035, 0.2596], [0.0007, -0.1245, 0.1019], [-0.1591, -0.1418, 0.0267], [0.0081, -0.1884, -0.1419], [-0.1298, 0.0483, -0.1581], [0.1713, -0.0146, -0.2099], [0.2643, -0.0443, 0.0283], [0.0726, 0.1944, -0.1009]]}

# C=C[C@@H](OC/C=C/S(C)(=O)=O)C(C)C

Energy above the relaxed shape: 249.2 kJ/mol

{"atoms": ["C", "C", "C", "O", "C", "C", "C", "S", "C", "O", "O", "C", "C", "C", "H", "H", "H", "H", "H", "H", "H", "H", "H", "H", "H", "H", "H", "H", "H", "H", "H", "H"],
 "forces": [[6351.0, 1627.0, -8369.0], [-7685.0, -3000.0, 9812.0], [2270.0, 98.0, -658.0], [-757.0, -1500.0, 405.0], [-1178.0, 278.0, 1323.0], [2863.0, 2565.0, 1327.0], [-828.0, -1084.0, -391.0], [-2813.0, -1606.0, 2687.0], [3775.0, 4245.0, 900.0], [78.0, -29.0, -1159.0], [1130.0, 102.0, -891.0], [172.0, -2743.0, -1441.0], [930.0, 5407.0, 167.0], [656.0, 4546.0, 2193.0], [-563.0, 683.0, 309.0], [57.0, 66.0, -205.0], [176.0, 1061.0, -1124.0], [115.0, 216.0, 294.0], [-544.0, 609.0, -892.0], [1263.0, -816.0, -592.0], [-1006.0, -998.0, -2090.0], [928.0, 970.0, 1425.0], [-721.0, -1129.0, -2076.0], [-2437.0, -1734.0, 245.0], [-21.0, -429.0, 350.0], [-845.0, -293.0, 734.0], [-441.0, -1204.0, -440.0], [-406.0, -1288.0, 627.0], [-638.0, -873.0, -22.0], [28.0, -1910.0, -2430.0], [-1160.0, -863.0, -163.0], [1250.0, -978.0, 149.0]],
 "positions": [[0.3283, 0.0827, -0.1833], [0.2633, 0.0531, -0.0868], [0.129, 0.131, -0.0458], [0.0188, 0.0476, -0.0372], [-0.0267, -0.01, -0.1595], [-0.1445, -0.1057, -0.1372], [-0.1883, -0.1305, -0.0165], [-0.3227, -0.2352, -0.0045], [-0.2676, -0.3886, 0.0794], [-0.3693, -0.2736, -0.1331], [-0.4199, -0.18, 0.0897], [0.1451, 0.2089, 0.0901], [0.0196, 0.2825, 0.1097], [0.1622, 0.1054, 0.2047], [0.4149, 0.0221, -0.2183], [0.3024, 0.1686, -0.2436], [0.2778, -0.0359, -0.0172], [0.1113, 0.2013, -0.1293], [-0.0561, 0.0726, -0.2198], [0.0492, -0.0605, -0.2112], [-0.1896, -0.15, -0.2172], [-0.1562, -0.0977, 0.0758], [-0.2255, -0.3486, 0.183], [-0.3487, -0.4473, 0.0926], [-0.1894, -0.427, 0.0141], [0.2358, 0.2716, 0.0696], [0.038, 0.3604, 0.1917], [0.0096, 0.3591, 0.0249], [-0.0714, 0.2333, 0.1301], [0.172, 0.1748, 0.3079], [0.0776, 0.0463, 0.2221], [0.2495, 0.0501, 0.1901]]}